Conformers (calculated, gas phase, atoms numbered as in the SMILES, hydrogens last, from a machine-learned potential, ±0.004 eV)

CC(C)(C)[C@H](C=O)CO

conformer,shape,relative energy (eV)
1,C1-C2-C5-C6 169°; C2-C5-C6-O7 -123°; C2-C5-C8-O9 61°; C5-C8-O9-H23 67°; hydrogen bond O9-H···O7 2.19 Å,0.000
2,C1-C2-C5-C6 62°; C2-C5-C6-O7 -121°; C2-C5-C8-O9 -174°; C5-C8-O9-H23 -71°; hydrogen bond O9-H···O7 2.17 Å,0.001
3,C1-C2-C5-C6 52°; C2-C5-C6-O7 94°; C2-C5-C8-O9 173°; C5-C8-O9-H23 61°,0.088
4,C1-C2-C5-C6 51°; C2-C5-C6-O7 89°; C2-C5-C8-O9 178°; C5-C8-O9-H23 -177°,0.095
5,C1-C2-C5-C6 176°; C2-C5-C6-O7 -120°; C2-C5-C8-O9 -86°; C5-C8-O9-H23 -174°,0.129

CC(C)(C)[C@H](C=O)Cc1ccc(C(F)(F)F)cc1

conformer,shape,relative energy (eV)
1,C1-C2-C5-C6 -49°; C2-C5-C6-O7 -98°; C2-C5-C8-C9 -165°; C5-C8-C9-C10 -98°; C11-C12-C13-F14 -156°,0.000
2,C1-C2-C5-C6 173°; C2-C5-C6-O7 93°; C2-C5-C8-C9 178°; C5-C8-C9-C10 67°; C11-C12-C13-F14 -112°,0.067
3,C1-C2-C5-C6 71°; C2-C5-C6-O7 -94°; C2-C5-C8-C9 -169°; C5-C8-C9-C10 -173°; C11-C12-C13-F14 -96°,0.102
4,C1-C2-C5-C6 -170°; C2-C5-C6-O7 -108°; C2-C5-C8-C9 -77°; C5-C8-C9-C10 -56°; C11-C12-C13-F14 151°,0.108

CC(C)(C)[C@H](C=O)Cc1ccco1

conformer,shape,relative energy (eV)
1,C1-C2-C5-C6 -49°; C2-C5-C6-O7 -97°; C2-C5-C8-C9 -165°; C5-C8-C9-C10 -105°,0.000
2,C1-C2-C5-C6 -43°; C2-C5-C6-O7 -102°; C2-C5-C8-C9 -63°; C5-C8-C9-C10 125°,0.033
3,C1-C2-C5-C6 53°; C2-C5-C6-O7 -145°; C2-C5-C8-C9 59°; C5-C8-C9-C10 78°,0.041
4,C1-C2-C5-C6 175°; C2-C5-C6-O7 11°; C2-C5-C8-C9 62°; C5-C8-C9-C10 -123°,0.063

CC(C)(C)C[C@H](Br)C=O

conformer,shape,relative energy (eV)
1,C1-C2-C5-C6 64°; C2-C5-C6-Br7 -166°; C5-C6-C8-O9 -129°,0.000
2,C1-C2-C5-C6 57°; C2-C5-C6-Br7 -93°; C5-C6-C8-O9 -7°,0.034
3,C1-C2-C5-C6 -66°; C2-C5-C6-Br7 -90°; C5-C6-C8-O9 -117°,0.058
4,C1-C2-C5-C6 176°; C2-C5-C6-Br7 -91°; C5-C6-C8-O9 120°,0.138
5,C1-C2-C5-C6 70°; C2-C5-C6-Br7 80°; C5-C6-C8-O9 -94°,0.160

CC(C)(C)C[C@H](C=O)CF

conformer,shape,relative energy (eV)
1,C1-C2-C5-C6 54°; C2-C5-C6-C7 -89°; C5-C6-C7-O8 -24°; C5-C6-C9-F10 179°,0.000
2,C1-C2-C5-C6 175°; C2-C5-C6-C7 -99°; C5-C6-C7-O8 5°; C5-C6-C9-F10 61°,0.013
3,C1-C2-C5-C6 -57°; C2-C5-C6-C7 -134°; C5-C6-C7-O8 140°; C5-C6-C9-F10 63°,0.067
4,C1-C2-C5-C6 -47°; C2-C5-C6-C7 73°; C5-C6-C7-O8 -138°; C5-C6-C9-F10 -52°,0.077
5,C1-C2-C5-C6 -83°; C2-C5-C6-C7 -172°; C5-C6-C7-O8 -3°; C5-C6-C9-F10 175°,0.106

CC(C)(C)C[C@H](C=O)c1cccs1

conformer,shape,relative energy (eV)
1,C1-C2-C5-C6 -72°; C2-C5-C6-C7 -166°; C5-C6-C7-O8 2°; C5-C6-C9-C10 -130°,0.000
2,C1-C2-C5-C6 54°; C2-C5-C6-C7 -89°; C5-C6-C7-O8 -16°; C5-C6-C9-C10 77°,0.010
3,C1-C2-C5-C6 -63°; C2-C5-C6-C7 -163°; C5-C6-C7-O8 112°; C5-C6-C9-C10 46°,0.040
4,C1-C2-C5-C6 171°; C2-C5-C6-C7 -163°; C5-C6-C7-O8 -119°; C5-C6-C9-C10 -126°,0.060